Computed bond lengths and angles (isolated molecules, atoms numbered as in the SMILES, hydrogens last)

**O=Cc1ccc(S)cc1C1CC1**

| bond | length (Å) |
| --- | --- |
| O1=C2 | 1.213 |
| C2-C3 | 1.478 |
| C3:C4 | 1.396 |
| C4:C5 | 1.383 |
| C5:C6 | 1.396 |
| C6-S7 | 1.758 |
| C6:C8 | 1.395 |
| C8:C9 | 1.392 |
| C9-C10 | 1.494 |
| C10-C11 | 1.506 |
| C11-C12 | 1.502 |
| C9:C3 | 1.405 |
| C12-C10 | 1.502 |
| C2-H13 | 1.100 |
| C4-H14 | 1.081 |
| C5-H15 | 1.081 |
| S7-H16 | 1.336 |
| C8-H17 | 1.082 |
| C10-H18 | 1.083 |
| C11-H19 | 1.080 |
| C11-H20 | 1.079 |
| C12-H21 | 1.079 |
| C12-H22 | 1.079 |

| angle | value (degrees) |
| --- | --- |
| O1-C2-C3 | 123.6 |
| C2-C3-C4 | 118.5 |
| C2-C3-C9 | 121.5 |
| C4-C3-C9 | 120.0 |
| C3-C4-C5 | 121.0 |
| C4-C5-C6 | 119.3 |
| C5-C6-S7 | 122.8 |
| C5-C6-C8 | 119.9 |
| S7-C6-C8 | 117.3 |
| C6-C8-C9 | 121.2 |
| C8-C9-C10 | 119.9 |
| C8-C9-C3 | 118.6 |
| C10-C9-C3 | 121.5 |
| C9-C10-C11 | 120.3 |

**O=[N+]([O-])c1ccc(Cl)cc1-c1ccccc1**

| bond | length (Å) |
| --- | --- |
| O1=N2 | 1.224 |
| N2-O3 | 1.220 |
| N2-C4 | 1.467 |
| C4:C5 | 1.386 |
| C5:C6 | 1.386 |
| C6:C7 | 1.389 |
| C7-Cl8 | 1.727 |
| C7:C9 | 1.387 |
| C9:C10 | 1.397 |
| C10-C11 | 1.480 |
| C11:C12 | 1.396 |
| C12:C13 | 1.388 |
| C13:C14 | 1.391 |
| C14:C15 | 1.390 |
| C15:C16 | 1.390 |
| C10:C4 | 1.395 |
| C16:C11 | 1.394 |
| C5-H17 | 1.080 |
| C6-H18 | 1.079 |
| C9-H19 | 1.080 |
| C12-H20 | 1.083 |
| C13-H21 | 1.081 |
| C14-H22 | 1.080 |
| C15-H23 | 1.081 |
| C16-H24 | 1.082 |

| angle | value (degrees) |
| --- | --- |
| O1-N2-O3 | 125.4 |
| O1-N2-C4 | 117.0 |
| O3-N2-C4 | 117.6 |
| N2-C4-C5 | 116.3 |
| N2-C4-C10 | 120.7 |
| C5-C4-C10 | 122.9 |
| C4-C5-C6 | 119.5 |
| C5-C6-C7 | 118.6 |
| C6-C7-Cl8 | 119.4 |
| C6-C7-C9 | 121.5 |
| Cl8-C7-C9 | 119.1 |
| C7-C9-C10 | 120.8 |
| C9-C10-C11 | 119.2 |
| C9-C10-C4 | 116.7 |

**OCc1ccc(-c2ccccc2)cc1F**

| bond | length (Å) |
| --- | --- |
| O1-C2 | 1.419 |
| C2-C3 | 1.503 |
| C3:C4 | 1.391 |
| C4:C5 | 1.390 |
| C5:C6 | 1.396 |
| C6-C7 | 1.479 |
| C7:C8 | 1.397 |
| C8:C9 | 1.389 |
| C9:C10 | 1.391 |
| C10:C11 | 1.391 |
| C11:C12 | 1.389 |
| C6:C13 | 1.398 |
| C13:C14 | 1.378 |
| C14-F15 | 1.353 |
| C14:C3 | 1.388 |
| C12:C7 | 1.397 |
| O1-H16 | 0.960 |
| C2-H17 | 1.093 |
| C2-H18 | 1.087 |
| C4-H19 | 1.082 |
| C5-H20 | 1.081 |
| C8-H21 | 1.081 |
| C9-H22 | 1.081 |
| C10-H23 | 1.081 |
| C11-H24 | 1.081 |
| C12-H25 | 1.082 |
| C13-H26 | 1.080 |

| angle | value (degrees) |
| --- | --- |
| O1-C2-C3 | 112.9 |
| C2-C3-C4 | 123.2 |
| C2-C3-C14 | 120.4 |
| C4-C3-C14 | 116.5 |
| C3-C4-C5 | 121.4 |
| C4-C5-C6 | 120.8 |
| C5-C6-C7 | 121.0 |
| C5-C6-C13 | 118.6 |
| C7-C6-C13 | 120.4 |
| C6-C7-C8 | 120.7 |
| C6-C7-C12 | 120.7 |
| C8-C7-C12 | 118.7 |
| C7-C8-C9 | 120.7 |
| C8-C9-C10 | 120.2 |

**C#Cc1ccoc1**

| bond | length (Å) |
| --- | --- |
| C1#C2 | 1.207 |
| C2-C3 | 1.420 |
| C3:C4 | 1.439 |
| C4:C5 | 1.352 |
| C5:O6 | 1.361 |
| O6:C7 | 1.353 |
| C7:C3 | 1.361 |
| C1-H8 | 1.061 |
| C4-H9 | 1.075 |
| C5-H10 | 1.074 |
| C7-H11 | 1.074 |

| angle | value (degrees) |
| --- | --- |
| C1-C2-C3 | 179.1 |
| C2-C3-C4 | 127.4 |
| C2-C3-C7 | 126.9 |
| C4-C3-C7 | 105.7 |
| C3-C4-C5 | 105.9 |
| C4-C5-O6 | 110.8 |
| C5-O6-C7 | 106.8 |
| O6-C7-C3 | 110.7 |

**C#Cc1cocc1C(C)=O**

| bond | length (Å) |
| --- | --- |
| C1#C2 | 1.207 |
| C2-C3 | 1.420 |
| C3:C4 | 1.361 |
| C4:O5 | 1.356 |
| O5:C6 | 1.350 |
| C6:C7 | 1.360 |
| C7-C8 | 1.481 |
| C8-C9 | 1.502 |
| C8=O10 | 1.215 |
| C7:C3 | 1.448 |
| C1-H11 | 1.062 |
| C4-H12 | 1.074 |
| C6-H13 | 1.074 |
| C9-H14 | 1.085 |
| C9-H15 | 1.090 |
| C9-H16 | 1.090 |

| angle | value (degrees) |
| --- | --- |
| C1-C2-C3 | 179.2 |
| C2-C3-C4 | 124.9 |
| C2-C3-C7 | 129.5 |
| C4-C3-C7 | 105.6 |
| C3-C4-O5 | 110.8 |
| C4-O5-C6 | 107.0 |
| O5-C6-C7 | 111.2 |
| C6-C7-C8 | 123.0 |
| C6-C7-C3 | 105.4 |
| C8-C7-C3 | 131.6 |
| C7-C8-C9 | 118.4 |
| C7-C8-O10 | 119.6 |
| C9-C8-O10 | 122.0 |

**C#Cc1cocc1CN**

| bond | length (Å) |
| --- | --- |
| C1#C2 | 1.207 |
| C2-C3 | 1.419 |
| C3:C4 | 1.360 |
| C4:O5 | 1.352 |
| O5:C6 | 1.364 |
| C6:C7 | 1.353 |
| C7-C8 | 1.496 |
| C8-N9 | 1.462 |
| C7:C3 | 1.444 |
| C1-H10 | 1.061 |
| C4-H11 | 1.074 |
| C6-H12 | 1.074 |
| C8-H13 | 1.090 |
| C8-H14 | 1.090 |
| N9-H15 | 1.012 |
| N9-H16 | 1.012 |

| angle | value (degrees) |
| --- | --- |
| C1-C2-C3 | 177.6 |
| C2-C3-C4 | 127.6 |
| C2-C3-C7 | 126.2 |
| C4-C3-C7 | 106.2 |
| C3-C4-O5 | 110.6 |
| C4-O5-C6 | 106.7 |
| O5-C6-C7 | 111.3 |
| C6-C7-C8 | 128.8 |
| C6-C7-C3 | 105.2 |
| C8-C7-C3 | 126.0 |
| C7-C8-N9 | 115.0 |